## Computed enthalpies of isomers of C7H13NO5S (gas phase, 298.15 K, from a machine-learned potential, ±0.2 kcal/mol)

| isomer | ΔH relative to the lowest isomer listed (kcal/mol) |
| --- | --- |
| COC(=O)C/C(=N\CS(C)(=O)=O)OC | 0.0 |
| COC(=O)C/C(=N/CS(C)(=O)=O)OC | 5.2 |